# Computed conformers (gas phase, atoms numbered as in the SMILES, hydrogens last, ±0.1 kcal/mol)

## C#Cc1ncc(N)c(NC(C)=O)n1

| conformer | shape | ΔE (kcal/mol) |
| --- | --- | --- |
| 1 | C5-C6-N7-H16 143°; C6-C8-N9-C10 45°; C8-N9-C10-C11 171°; hydrogen bond N7-H···O12 1.86 Å | 0.00 |
| 2 | C5-C6-N7-H16 -128°; C6-C8-N9-C10 -172°; C8-N9-C10-C11 11° | 3.34 |
| 3 | C5-C6-N7-H16 156°; C6-C8-N9-C10 -80°; C8-N9-C10-C11 14° | 5.89 |

## C#Cc1ncc(OCB(O)O)nc1NC(=O)[C@@H]1CCSC1

| conformer | shape | ΔE (kcal/mol) |
| --- | --- | --- |
| 1 | C5-C6-O7-C8 -177°; C6-O7-C8-B9 -77°; O7-C8-B9-O10 -89°; C8-B9-O10-H26 179°; C8-B9-O11-H27 -2°; hydrogen bond O11-H···O16 1.87 Å | 0.00 |
| 2 | C5-C6-O7-C8 176°; C6-O7-C8-B9 42°; O7-C8-B9-O10 47°; C8-B9-O10-H26 -161°; C8-B9-O11-H27 174°; hydrogen bond O10-H···O16 2.20 Å | 2.33 |
| 3 | C5-C6-O7-C8 -176°; C6-O7-C8-B9 -42°; O7-C8-B9-O10 -47°; C8-B9-O10-H26 161°; C8-B9-O11-H27 -175°; hydrogen bond O10-H···O16 2.22 Å | 3.58 |
| 4 | C5-C6-O7-C8 176°; C6-O7-C8-B9 74°; O7-C8-B9-O10 -170°; C8-B9-O10-H26 -178°; C8-B9-O11-H27 -2° | 5.30 |
| 5 | C5-C6-O7-C8 -179°; C6-O7-C8-B9 177°; O7-C8-B9-O10 -180°; C8-B9-O10-H26 0°; C8-B9-O11-H27 0° | 5.41 |